Bond strengths (computed, gas phase, 298.15 K, some bonds left out, ±0.5 kcal/mol)

CC(=O)NCC(C)CN:

bond	radicals formed	bond dissociation enthalpy (kcal/mol)
C-C	C[CH]CNC(C)=O + [CH2]N	83.7
C-C	[CH2]NC(C)=O + C[CH]CN	84.9
C-N	[CH2]C(C)CNC(C)=O + amino radical, [NH2]	87.8
C-C	methyl radical, [CH3] + CC(CN)CN[C]=O	88.2
C-C	CC(=O)NC[CH]CN + methyl radical, [CH3]	90.6
C-H	CC(=O)N[CH]C(C)CN + hydrogen atom, [H]	91.9
C-H	CC(=O)NCC(C)[CH]N + hydrogen atom, [H]	92.0
C-N	acetyl radical, C[C]=O + CC(C[NH])CN	98.0
C-H	C[C](CN)CNC(C)=O + hydrogen atom, [H]	98.2
C-N	CC([NH])=O + [CH2]C(C)CN	98.3
C-H	[CH2]C(=O)NCC(C)CN + hydrogen atom, [H]	98.5
N-H	CC(=O)NCC(C)C[NH] + hydrogen atom, [H]	101.1
C-H	[CH2]C(CN)CNC(C)=O + hydrogen atom, [H]	101.8
N-H	CC(=O)[N]CC(C)CN + hydrogen atom, [H]	107.5

CC(=O)NCC(C)Cl:

bond	radicals formed	bond dissociation enthalpy (kcal/mol)
C-C	[CH2]NC(C)=O + C[CH]Cl	83.3
C-Cl	C[CH]CNC(C)=O + chlorine atom, [Cl]	87.0
C-C	methyl radical, [CH3] + CC(Cl)CN[C]=O	89.1
C-C	CC(=O)NC[CH]Cl + methyl radical, [CH3]	90.9
C-H	CC(=O)N[CH]C(C)Cl + hydrogen atom, [H]	93.2
C-N	CC([NH])=O + [CH2]C(C)Cl	96.9
C-N	acetyl radical, C[C]=O + CC(Cl)C[NH]	97.3
C-H	C[C](Cl)CNC(C)=O + hydrogen atom, [H]	97.5
C-H	[CH2]C(=O)NCC(C)Cl + hydrogen atom, [H]	98.5
C-H	[CH2]C(Cl)CNC(C)=O + hydrogen atom, [H]	101.9
N-H	CC(=O)[N]CC(C)Cl + hydrogen atom, [H]	108.8

CC(=O)NCC(C)O:

bond	radicals formed	bond dissociation enthalpy (kcal/mol)
C-C	[CH2]NC(C)=O + C[CH]O	82.5
C-C	CC(=O)NC[CH]O + methyl radical, [CH3]	84.7
C-C	methyl radical, [CH3] + CC(O)CN[C]=O	89.2
C-H	C[C](O)CNC(C)=O + hydrogen atom, [H]	92.3
C-H	CC(=O)N[CH]C(C)O + hydrogen atom, [H]	93.9
C-N	acetyl radical, C[C]=O + CC(O)C[NH]	96.3
C-O	C[CH]CNC(C)=O + hydroxyl radical, [OH]	98.1
C-N	CC([NH])=O + [CH2]C(C)O	98.5
C-H	[CH2]C(=O)NCC(C)O + hydrogen atom, [H]	99.5
C-H	[CH2]C(O)CNC(C)=O + hydrogen atom, [H]	102.6
O-H	CC(=O)NCC(C)[O] + hydrogen atom, [H]	106.5
N-H	CC(=O)[N]CC(C)O + hydrogen atom, [H]	107.2

CC(=O)NCC(C)OO:

bond	radicals formed	bond dissociation enthalpy (kcal/mol)
O-O	CC(=O)NCC(C)[O] + hydroxyl radical, [OH]	48.8
C-O	C[CH]CNC(C)=O + [O]O	77.2
O-H	CC(=O)NCC(C)O[O] + hydrogen atom, [H]	89.5
C-C	methyl radical, [CH3] + CC(CN[C]=O)OO	90.8
C-H	CC(=O)N[CH]C(C)OO + hydrogen atom, [H]	97.7
C-H	[CH2]C(=O)NCC(C)OO + hydrogen atom, [H]	98.7
C-N	CC([NH])=O + [CH2]C(C)OO	102.1
C-N	acetyl radical, C[C]=O + CC(C[NH])OO	102.2
C-H	[CH2]C(CNC(C)=O)OO + hydrogen atom, [H]	102.6
N-H	CC(=O)[N]CC(C)OO + hydrogen atom, [H]	109.3

CC(=O)OCC(C)F:

bond	radicals formed	bond dissociation enthalpy (kcal/mol)
C-O	CC([O])=O + [CH2]C(C)F	89.2
C-C	[CH2]OC(C)=O + C[CH]F	90.1
C-C	CC(=O)OC[CH]F + methyl radical, [CH3]	92.4
C-C	methyl radical, [CH3] + CC(F)CO[C]=O	95.2
C-H	C[C](F)COC(C)=O + hydrogen atom, [H]	97.9
C-H	CC(=O)O[CH]C(C)F + hydrogen atom, [H]	98.3
C-H	[CH2]C(=O)OCC(C)F + hydrogen atom, [H]	98.6
C-O	acetyl radical, C[C]=O + CC(F)C[O]	99.9
C-H	[CH2]C(F)COC(C)=O + hydrogen atom, [H]	103.2
C-F	C[CH]COC(C)=O + fluorine atom, [F]	114.4

CC(=O)OCC(C)O:

bond	radicals formed	bond dissociation enthalpy (kcal/mol)
C-C	CC(=O)OC[CH]O + methyl radical, [CH3]	83.5
C-C	[CH2]OC(C)=O + C[CH]O	87.2
C-O	CC([O])=O + [CH2]C(C)O	90.5
C-H	C[C](O)COC(C)=O + hydrogen atom, [H]	91.1
C-C	methyl radical, [CH3] + CC(O)CO[C]=O	94.4
C-O	C[CH]COC(C)=O + hydroxyl radical, [OH]	96.8
C-H	[CH2]C(=O)OCC(C)O + hydrogen atom, [H]	98.5
C-H	CC(=O)O[CH]C(C)O + hydrogen atom, [H]	99.5
C-O	acetyl radical, C[C]=O + CC(O)C[O]	99.5
C-H	[CH2]C(O)COC(C)=O + hydrogen atom, [H]	102.9
O-H	CC(=O)OCC(C)[O] + hydrogen atom, [H]	108.1

CC(=O)OCC(C)S:

bond	radicals formed	bond dissociation enthalpy (kcal/mol)
C-S	C[CH]COC(C)=O + sulfanyl radical, [SH]	74.6
C-C	CC(=O)OC[CH]S + methyl radical, [CH3]	83.1
C-C	[CH2]OC(C)=O + C[CH]S	83.7
S-H	CC(=O)OCC(C)[S] + hydrogen atom, [H]	88.0
C-O	CC([O])=O + [CH2]C(C)S	88.4
C-H	C[C](S)COC(C)=O + hydrogen atom, [H]	92.2
C-C	methyl radical, [CH3] + CC(S)CO[C]=O	94.5
C-H	CC(=O)O[CH]C(C)S + hydrogen atom, [H]	97.7
C-H	[CH2]C(=O)OCC(C)S + hydrogen atom, [H]	98.5
C-O	acetyl radical, C[C]=O + CC(S)C[O]	99.8
C-H	[CH2]C(S)COC(C)=O + hydrogen atom, [H]	101.8

CC(Br)CC(C)(C)C:

bond	radicals formed	bond dissociation enthalpy (kcal/mol)
C-Br	C[CH]CC(C)(C)C + bromine atom, [Br]	69.1
C-C	[CH2]C(C)Br + tert-butyl radical, C[C](C)C	82.1
C-C	C[C](C)CC(C)Br + methyl radical, [CH3]	84.7
C-C	C[CH]Br + [CH2]C(C)(C)C	86.9
C-C	methyl radical, [CH3] + CC(C)(C)C[CH]Br	86.9
C-H	CC(Br)[CH]C(C)(C)C + hydrogen atom, [H]	94.9
C-H	C[C](Br)CC(C)(C)C + hydrogen atom, [H]	95.1
C-H	[CH2]C(Br)CC(C)(C)C + hydrogen atom, [H]	98.3
C-H	[CH2]C(C)(C)CC(C)Br + hydrogen atom, [H]	101.5